**Calculated conformers (isolated molecules, atoms numbered as in the SMILES, hydrogens last, machine-learned potential, ±0.4 kJ/mol)**

**CNc1cnc(CN)nn1**

conformer: shape, energy above the lowest (kJ/mol)
- 1: C1-N2-C3-C4 171°; N5-C6-C7-N8 -58°; C6-C7-N8-H18 54°, 0.00
- 2: C1-N2-C3-C4 18°; N5-C6-C7-N8 54°; C6-C7-N8-H18 63°, 2.59
- 3: C1-N2-C3-C4 -170°; N5-C6-C7-N8 47°; C6-C7-N8-H18 -58°, 3.97
- 4: C1-N2-C3-C4 -170°; N5-C6-C7-N8 157°; C6-C7-N8-H18 161°, 4.17
- 5: C1-N2-C3-C4 19°; N5-C6-C7-N8 -42°; C6-C7-N8-H18 172°, 6.31

**COC(=O)O[C@@H](c1ncc[nH]1)C1CCCC1**

- 1: C1-O2-C3-O4 -1°; O2-C3-O5-C6 178°; C3-O5-C6-C7 79°; O5-C6-C7-N8 104°; O5-C6-C12-C13 172°; hydrogen bond N11-H···O4 2.14 Å, 0.00
- 2: C1-O2-C3-O4 -1°; O2-C3-O5-C6 176°; C3-O5-C6-C7 80°; O5-C6-C7-N8 114°; O5-C6-C12-C13 67°; hydrogen bond N11-H···O4 2.08 Å, 3.28
- 3: C1-O2-C3-O4 0°; O2-C3-O5-C6 176°; C3-O5-C6-C7 81°; O5-C6-C7-N8 108°; O5-C6-C12-C13 175°; hydrogen bond N11-H···O4 2.09 Å, 3.95
- 4: C1-O2-C3-O4 0°; O2-C3-O5-C6 177°; C3-O5-C6-C7 155°; O5-C6-C7-N8 -169°; O5-C6-C12-C13 179°, 8.29
- 5: C1-O2-C3-O4 180°; O2-C3-O5-C6 179°; C3-O5-C6-C7 79°; O5-C6-C7-N8 104°; O5-C6-C12-C13 56°; hydrogen bond N11-H···O4 2.12 Å, 8.50

**OCc1ccc(SCS[C@@]23CCCC[C@@H]2CCCS3)cc1Br**

- 1: H23-O1-C2-C3 -72°; O1-C2-C3-C4 -109°; C5-C6-S7-C8 85°; C6-S7-C8-S9 66°; S7-C8-S9-C10 -150°, 0.00
- 2: H23-O1-C2-C3 -74°; O1-C2-C3-C4 -9°; C5-C6-S7-C8 -84°; C6-S7-C8-S9 -69°; S7-C8-S9-C10 150°, 5.58
- 3: H23-O1-C2-C3 75°; O1-C2-C3-C4 6°; C5-C6-S7-C8 99°; C6-S7-C8-S9 -67°; S7-C8-S9-C10 132°, 5.90
- 4: H23-O1-C2-C3 -179°; O1-C2-C3-C4 2°; C5-C6-S7-C8 41°; C6-S7-C8-S9 56°; S7-C8-S9-C10 60°, 7.41
- 5: H23-O1-C2-C3 75°; O1-C2-C3-C4 6°; C5-C6-S7-C8 84°; C6-S7-C8-S9 70°; S7-C8-S9-C10 96°, 10.72

**CC(=O)CN(C)C(=O)CBr**

- 1: C1-C2-C4-N5 165°; C2-C4-N5-C6 86°; C4-N5-C7-O8 -8°; N5-C7-C9-Br10 70°, 0.00
- 2: C1-C2-C4-N5 -39°; C2-C4-N5-C6 -76°; C4-N5-C7-O8 3°; N5-C7-C9-Br10 77°, 2.40
- 3: C1-C2-C4-N5 -163°; C2-C4-N5-C6 -86°; C4-N5-C7-O8 8°; N5-C7-C9-Br10 80°, 3.21
- 4: C1-C2-C4-N5 -167°; C2-C4-N5-C6 82°; C4-N5-C7-O8 169°; N5-C7-C9-Br10 -71°, 3.98
- 5: C1-C2-C4-N5 -35°; C2-C4-N5-C6 -82°; C4-N5-C7-O8 -5°; N5-C7-C9-Br10 -69°, 5.35

**Cc1cnnc(/N=C(\C(N)=O)c2cc(C(F)(F)F)ccc2C=O)c1**

- 1: N5-C6-N7-C8 -62°; N7-C8-C9-N10 75°; C8-C9-N10-H29 -27°; N7-C8-C12-C13 147°; C13-C14-C15-F16 27°; hydrogen bond N10-H···N5 2.11 Å, 0.00
- 2: N5-C6-N7-C8 61°; N7-C8-C9-N10 -74°; C8-C9-N10-H29 175°; N7-C8-C12-C13 -145°; C13-C14-C15-F16 84°; hydrogen bond N10-H···N5 2.09 Å, 0.04
- 3: N5-C6-N7-C8 58°; N7-C8-C9-N10 -68°; C8-C9-N10-H29 175°; N7-C8-C12-C13 145°; C13-C14-C15-F16 22°; hydrogen bond N10-H···N5 2.03 Å, 1.77
- 4: N5-C6-N7-C8 64°; N7-C8-C9-N10 -40°; C8-C9-N10-H29 -175°; N7-C8-C12-C13 -43°; C13-C14-C15-F16 -153°; hydrogen bond N10-H···N5 2.01 Å, 1.95

**CSc1cnnc(/C=N/c2cnccn2)c1C(F)(F)F**

- 1: C1-S2-C3-C4 5°; N6-C7-C8-N9 37°; C8-N9-C10-C11 -171°; C7-C16-C17-F18 166°, 0.00
- 2: C1-S2-C3-C4 -143°; N6-C7-C8-N9 145°; C8-N9-C10-C11 168°; C7-C16-C17-F18 -145°, 1.36
- 3: C1-S2-C3-C4 10°; N6-C7-C8-N9 -66°; C8-N9-C10-C11 -162°; C7-C16-C17-F18 130°, 2.70
- 4: C1-S2-C3-C4 78°; N6-C7-C8-N9 141°; C8-N9-C10-C11 167°; C7-C16-C17-F18 102°, 6.34